Calculated electron affinities of radicals (gas phase, 298.15 K, machine-learned potential, ±0.02 eV):

radical             anion                electron affinity (eV)
CO[C]1CC(S)OC1=O    CO[C-]1CC(S)OC1=O    1.561
COC1CC([S])OC1=O    COC1CC([S-])OC1=O    2.887
COC1C[CH]C(=O)O1    COC1C[CH-]C(=O)O1    1.851
CSC1C[C](C)C(=O)O1  CSC1C[C-](C)C(=O)O1  1.740
CS[C]1CC(C)OC1=O    CS[C-]1CC(C)OC1=O    1.782
CSC1C[C](F)C(=O)O1  CSC1C[C-](F)C(=O)O1  1.917
CS[C]1CC(F)OC1=O    CS[C-]1CC(F)OC1=O    2.078
CS[C]1CC(N)OC1=O    CS[C-]1CC(N)OC1=O    1.865
CSC1C[C](O)C(=O)O1  CSC1C[C-](O)C(=O)O1  1.457
CSC1CC([O])C(=O)O1  CSC1CC([O-])C(=O)O1  2.813